Acidities (calculated, gas phase, 298.15 K, ±2 kJ/mol)

**CCCOC(=O)CC**

ion formed       atom  deprotonation enthalpy (kJ/mol)
C[CH-]C(=O)OCCC  C     1559.1

**CCCOC(=O)CC(=O)OC**

ion formed             atom  deprotonation enthalpy (kJ/mol)
CCCOC(=O)[CH-]C(=O)OC  C     1452.0

**CCCOC(=O)CC(F)(F)F**

ion formed              atom  deprotonation enthalpy (kJ/mol)
CCCOC(=O)[CH-]C(F)(F)F  C     1469.7

**CCCOC(=O)CC(N)=O**

ion formed            atom  deprotonation enthalpy (kJ/mol)
CCCOC(=O)[CH-]C(N)=O  C     1441.5
CCCOC(=O)CC([NH-])=O  N     1485.6

**CCCOC(=O)CC=O**

ion formed         atom  deprotonation enthalpy (kJ/mol)
CCCOC(=O)[CH-]C=O  C     1415.7

**CCCOC(=O)CCN**

ion formed        atom  deprotonation enthalpy (kJ/mol)
CCCOC(=O)[CH-]CN  C     1541.1
CCCOC(=O)CC[NH-]  N     1636.6

**CCCOC(=O)CF**

ion formed       atom  deprotonation enthalpy (kJ/mol)
CCCOC(=O)[CH-]F  C     1546.4

**CCCOC(=O)CO**

ion formed       atom  deprotonation enthalpy (kJ/mol)
CCCOC(=O)C[O-]   O     1542.8
CCCOC(=O)[CH-]O  C     1551.6

**CCCOC(=O)CP(=O)(OC)OC**

ion formed                 atom  deprotonation enthalpy (kJ/mol)
CCCOC(=O)[CH-]P(=O)(OC)OC  C     1462.5

**CCCOC(=O)CS**

ion formed       atom  deprotonation enthalpy (kJ/mol)
CCCOC(=O)C[S-]   S     1441.9
CCCOC(=O)[CH-]S  C     1502.6

**CCCOC(=O)Cc1ccccc1**

ion formed              atom  deprotonation enthalpy (kJ/mol)
CCCOC(=O)[CH-]c1ccccc1  C     1475.6

**CCOC(=O)CC**

ion formed      atom  deprotonation enthalpy (kJ/mol)
C[CH-]C(=O)OCC  C     1562.9